Bond lengths and angles, calculated (isolated molecules, atoms numbered as in the SMILES, hydrogens last)

C=CCc1cccc(CN(C)C)c1

bond	length (Å)
C1=C2	1.332
C2-C3	1.506
C3-C4	1.503
C4:C5	1.395
C5:C6	1.389
C6:C7	1.392
C7:C8	1.391
C8-C9	1.507
C9-N10	1.455
N10-C11	1.452
N10-C12	1.450
C8:C13	1.395
C13:C4	1.392
C1-H14	1.080
C1-H15	1.082
C2-H16	1.085
C3-H17	1.093
C3-H18	1.093
C5-H19	1.083
C6-H20	1.081
C7-H21	1.083
C9-H22	1.104
C9-H23	1.093
C11-H24	1.102
C11-H25	1.088
C11-H26	1.089
C12-H27	1.089
C12-H28	1.089
C12-H29	1.102
C13-H30	1.083

angle	value (degrees)
C1-C2-C3	125.7
C2-C3-C4	114.3
C3-C4-C5	120.6
C3-C4-C13	120.4
C5-C4-C13	118.9
C4-C5-C6	120.4
C5-C6-C7	120.1
C6-C7-C8	120.3
C7-C8-C9	120.9
C7-C8-C13	119.0
C9-C8-C13	120.1
C8-C9-N10	112.5
C9-N10-C11	110.9
C9-N10-C12	110.2

C=CCc1cccc(Cc2ccc(N)cc2)c1

bond	length (Å)
C1=C2	1.332
C2-C3	1.506
C3-C4	1.503
C4:C5	1.396
C5:C6	1.388
C6:C7	1.393
C7:C8	1.391
C8-C9	1.509
C9-C10	1.510
C10:C11	1.396
C11:C12	1.386
C12:C13	1.398
C13-N14	1.399
C13:C15	1.393
C15:C16	1.391
C8:C17	1.396
C17:C4	1.391
C16:C10	1.391
C1-H18	1.080
C1-H19	1.082
C2-H20	1.085
C3-H21	1.093
C3-H22	1.093
C5-H23	1.082
C6-H24	1.081
C7-H25	1.083
C9-H26	1.092
C9-H27	1.092
C11-H28	1.083
C12-H29	1.083
N14-H30	1.006
N14-H31	1.007
C15-H32	1.083
C16-H33	1.083
C17-H34	1.085

angle	value (degrees)
C1-C2-C3	125.8
C2-C3-C4	114.2
C3-C4-C5	120.6
C3-C4-C17	120.5
C5-C4-C17	118.8
C4-C5-C6	120.4
C5-C6-C7	120.1
C6-C7-C8	120.4
C7-C8-C9	121.3
C7-C8-C17	118.7
C9-C8-C17	119.9
C8-C9-C10	112.4
C9-C10-C11	120.6
C9-C10-C16	121.6